**Bond dissociation enthalpy by substituent (calculated, isolated molecules, 298.15 K, ±2 kJ/mol)**

substituent	molecule	product	bond dissociation enthalpy (kJ/mol)
hydroxymethyl	CN(C)C1CN(CO)CCO1	CN(C)C1CN(CO)[CH]CO1 + [H]	387
H	CN(C)C1CNCCO1	CN(C)C1CN[CH]CO1 + [H]	389
aminomethyl	CN(C)C1CN(CN)CCO1	CN(C)C1CN(CN)[CH]CO1 + [H]	392
ethynyl	C#CN1CCOC(N(C)C)C1	C#CN1[CH]COC(N(C)C)C1 + [H]	395
methylthio	CSN1CCOC(N(C)C)C1	CSN1[CH]COC(N(C)C)C1 + [H]	393